Calculated conformers (isolated molecules, atoms numbered as in the SMILES, hydrogens last, from a machine-learned potential, ±0.4 kJ/mol)

C[C@@](Cl)(O[C@@]1(S)N[C@@H](F)[C@@]2(S(N)(=O)=O)CCNC[C@@H]2S1)[N+](=O)[O-]:

conformer: shape, relative energy (kJ/mol)
1: C1-C2-O4-C5 -167°; C2-O4-C5-S6 -43°; O4-C5-S6-H27 73°; C8-C10-S11-N12 -61°; C10-S11-N12-H30 56°; O4 on C5 axial; S6 on C5 equatorial; F9 on C8 axial; S11 on C10 axial; C15 on C10 equatorial; C18 on C19 equatorial; C8 on C10 equatorial; S11 on C10 axial; S20 on C19 equatorial, 0.00
2: C1-C2-O4-C5 -31°; C2-O4-C5-S6 -51°; O4-C5-S6-H27 -66°; C8-C10-S11-N12 80°; C10-S11-N12-H30 100°; hydrogen bond N7-H···O13 2.14 Å, 18.04
3: C1-C2-O4-C5 -35°; C2-O4-C5-S6 -56°; O4-C5-S6-H27 -173°; C8-C10-S11-N12 -44°; C10-S11-N12-H30 -90°, 20.59
4: C1-C2-O4-C5 -175°; C2-O4-C5-S6 -162°; O4-C5-S6-H27 41°; C8-C10-S11-N12 -44°; C10-S11-N12-H30 133°; hydrogen bond N7-H···O22 2.15 Å, 23.24
5: C1-C2-O4-C5 -175°; C2-O4-C5-S6 -161°; O4-C5-S6-H27 -164°; C8-C10-S11-N12 71°; C10-S11-N12-H30 104°; hydrogen bond N7-H···O23 2.17 Å, 24.09

C[C@@](Cl)(O[C@@]1(S)N[C@H](F)[C@@]2(S(N)(=O)=O)CCNC[C@@H]2S1)[N+](=O)[O-]:

1: C1-C2-O4-C5 -162°; C2-O4-C5-S6 81°; O4-C5-S6-H27 -100°; C8-C10-S11-N12 80°; C10-S11-N12-H30 -94°; O4 on C5 axial; S6 on C5 equatorial; F9 on C8 equatorial; S11 on C10 axial; C15 on C10 equatorial; C18 on C19 equatorial; C8 on C10 equatorial; S11 on C10 axial; S20 on C19 equatorial; hydrogen bond N7-H···O14 1.95 Å, 0.00
2: C1-C2-O4-C5 -94°; C2-O4-C5-S6 44°; O4-C5-S6-H27 -92°; C8-C10-S11-N12 83°; C10-S11-N12-H30 -95°; O4 on C5 axial; S6 on C5 equatorial; F9 on C8 equatorial; S11 on C10 axial; C15 on C10 equatorial; C18 on C19 equatorial; C8 on C10 equatorial; S11 on C10 axial; S20 on C19 equatorial; hydrogen bond N7-H···O14 1.98 Å, 2.78
3: C1-C2-O4-C5 -172°; C2-O4-C5-S6 -33°; O4-C5-S6-H27 -76°; C8-C10-S11-N12 -140°; C10-S11-N12-H30 -133°; O4 on C5 axial; S6 on C5 equatorial; F9 on C8 equatorial; S11 on C10 axial; C15 on C10 equatorial; C18 on C19 equatorial; C8 on C10 equatorial; S11 on C10 axial; S20 on C19 equatorial; hydrogen bond N7-H···O13 1.97 Å, 7.40
4: C1-C2-O4-C5 169°; C2-O4-C5-S6 54°; O4-C5-S6-H27 -83°; C8-C10-S11-N12 83°; C10-S11-N12-H30 137°; O4 on C5 axial; S6 on C5 equatorial; F9 on C8 equatorial; S11 on C10 axial; C15 on C10 equatorial; C18 on C19 equatorial; C8 on C10 equatorial; S11 on C10 axial; S20 on C19 equatorial; hydrogen bond N7-H···O14 1.99 Å, 8.18
5: C1-C2-O4-C5 22°; C2-O4-C5-S6 -72°; O4-C5-S6-H27 96°; C8-C10-S11-N12 85°; C10-S11-N12-H30 -98°; O4 on C5 axial; S6 on C5 equatorial; F9 on C8 equatorial; S11 on C10 axial; C15 on C10 equatorial; C18 on C19 equatorial; C8 on C10 equatorial; S11 on C10 axial; S20 on C19 equatorial; hydrogen bond N7-H···O14 2.02 Å, 10.03